Conformers, computed (isolated molecules, atoms numbered as in the SMILES, hydrogens last, machine-learned potential, ±0.4 kJ/mol)

CC(C)C=C=CCc1ccc(N)cc1

conformer: shape | energy above the lowest (kJ/mol)
- 1: C1-C2-C4-C5 -118°; C5-C6-C7-C8 -7°; C6-C7-C8-C9 83°; C10-C11-N12-H28 27° | 0.0
- 2: C1-C2-C4-C5 -123°; C5-C6-C7-C8 -116°; C6-C7-C8-C9 -92°; C10-C11-N12-H28 -27° | 4.9
- 3: C1-C2-C4-C5 0°; C5-C6-C7-C8 -121°; C6-C7-C8-C9 60°; C10-C11-N12-H28 28° | 5.5
- 4: C1-C2-C4-C5 -120°; C5-C6-C7-C8 -115°; C6-C7-C8-C9 -115°; C10-C11-N12-H28 -27° | 6.2
- 5: C1-C2-C4-C5 117°; C5-C6-C7-C8 118°; C6-C7-C8-C9 -64°; C10-C11-N12-H28 27° | 6.6

CC(C)C=C=CCc1ccco1

- 1: C1-C2-C4-C5 1°; C5-C6-C7-C8 115°; C6-C7-C8-C9 -109° | 0.0
- 2: C1-C2-C4-C5 -120°; C5-C6-C7-C8 121°; C6-C7-C8-C9 -112° | 0.3
- 3: C1-C2-C4-C5 -2°; C5-C6-C7-C8 -125°; C6-C7-C8-C9 113° | 1.1
- 4: C1-C2-C4-C5 117°; C5-C6-C7-C8 121°; C6-C7-C8-C9 -111° | 1.9

CC(C)CC=C=CCCO

- 1: C1-C2-C4-C5 -174°; C2-C4-C5-C6 -116°; C6-C7-C8-C9 -103°; C7-C8-C9-O10 63°; C8-C9-O10-H26 -48° | 0.0
- 2: C1-C2-C4-C5 -63°; C2-C4-C5-C6 120°; C6-C7-C8-C9 -106°; C7-C8-C9-O10 63°; C8-C9-O10-H26 -48° | 1.6
- 3: C1-C2-C4-C5 -61°; C2-C4-C5-C6 -102°; C6-C7-C8-C9 -102°; C7-C8-C9-O10 63°; C8-C9-O10-H26 -50° | 2.5
- 4: C1-C2-C4-C5 62°; C2-C4-C5-C6 130°; C6-C7-C8-C9 1°; C7-C8-C9-O10 68°; C8-C9-O10-H26 -70° | 3.7
- 5: C1-C2-C4-C5 -173°; C2-C4-C5-C6 -113°; C6-C7-C8-C9 -121°; C7-C8-C9-O10 -63°; C8-C9-O10-H26 176° | 6.3

CC(C)CC=C=Cc1ccc(C#N)cc1

- 1: C1-C2-C4-C5 -176°; C2-C4-C5-C6 -123°; C6-C7-C8-C9 2° | 0.0
- 2: C1-C2-C4-C5 -173°; C2-C4-C5-C6 -119°; C6-C7-C8-C9 -2° | 0.9
- 3: C1-C2-C4-C5 -176°; C2-C4-C5-C6 106°; C6-C7-C8-C9 1° | 2.2
- 4: C1-C2-C4-C5 -58°; C2-C4-C5-C6 -104°; C6-C7-C8-C9 -179° | 2.3
- 5: C1-C2-C4-C5 -178°; C2-C4-C5-C6 107°; C6-C7-C8-C9 -180° | 2.7

CC=C=CC1CCC1

- 1: C3-C4-C5-C6 126° | 0.0
- 2: C3-C4-C5-C6 3° | 0.0
- 3: C3-C4-C5-C6 -107° | 0.1
- 4: C3-C4-C5-C6 -131° | 4.9

CC=C=CCC(=O)OC

- 1: C3-C4-C5-C6 -134°; C4-C5-C6-O7 -18°; C5-C6-O8-C9 177° | 0.0
- 2: C3-C4-C5-C6 -134°; C4-C5-C6-O7 -15°; C5-C6-O8-C9 177° | 0.2
- 3: C3-C4-C5-C6 114°; C4-C5-C6-O7 -116°; C5-C6-O8-C9 -178° | 1.3
- 4: C3-C4-C5-C6 -115°; C4-C5-C6-O7 119°; C5-C6-O8-C9 178° | 1.6